Conformers of C#CCC(=C=O)CC#C, computed (isolated molecules, atoms numbered as in the SMILES, hydrogens last, machine-learned potential, ±0.4 kJ/mol):

conformer: shape | relative energy (kJ/mol)
- 1: C2-C3-C4-C5 -119°; C3-C4-C7-C8 61° | 0.00
- 2: C2-C3-C4-C5 -98°; C3-C4-C7-C8 -66° | 10.43